**Geometry, computed (gas phase, Å, at the energy minimum)**

**FC(F)(F)COCCl, C3H4ClF3O**

Rotational constants (GHz): 3.834, 0.802, 0.780

12
FC(F)(F)COCCl
F 0.3983 2.0773 -1.6066
C 0.5485 1.3758 -0.4793
F 0.7033 2.2368 0.5230
F 1.6857 0.6760 -0.5846
C -0.6503 0.4755 -0.2750
O -0.5439 -0.2455 0.9291
C 0.0360 -1.4965 0.8122
Cl -1.0464 -2.6651 -0.0262
H -1.5315 1.1084 -0.2091
H -0.7453 -0.1821 -1.1392
H 0.1866 -1.8745 1.8148
H 0.9592 -1.4860 0.2409

**FC(F)(F)COCOC(F)(F)F, C4H4F6O2**

Rotational constants (GHz): 2.342, 0.388, 0.384

16
FC(F)(F)COCOC(F)(F)F
F -1.0169 -3.0805 1.2271
C -0.9548 -1.7634 1.4403
F -2.0787 -1.3908 2.0456
F 0.0538 -1.5357 2.2921
C -0.7507 -1.0386 0.1281
O -0.7094 0.3549 0.3322
C 0.5677 0.8836 0.4521
O 1.3154 0.7869 -0.7616
C 0.9378 1.5887 -1.7772
F 0.7772 2.8560 -1.3915
F -0.2064 1.2014 -2.3400
F 1.8826 1.5467 -2.6989
H 0.1587 -1.4138 -0.3403
H -1.5995 -1.2612 -0.5130
H 1.1791 0.3429 1.1690
H 0.4441 1.9230 0.7361

**FC(F)(F)OCOCC1CC1, C6H9F3O2**

Rotational constants (GHz): 2.194, 0.587, 0.533

20
FC(F)(F)OCOCC1CC1
F -1.5326 -3.6103 0.6081
C -1.1516 -2.4070 1.0082
F 0.1396 -2.2681 0.6971
F -1.2400 -2.3601 2.3397
O -1.9320 -1.4986 0.4021
C -1.9367 -0.1694 0.9575
O -0.7262 0.4668 0.8557
C -0.3498 0.7615 -0.4917
C 0.9359 1.5149 -0.4742
C 1.8709 1.3387 -1.6386
C 2.2071 0.7373 -0.3038
H -2.1903 -0.2218 2.0114
H -2.7197 0.3226 0.3800
H -1.1504 1.3435 -0.9611
H -0.2282 -0.1699 -1.0498
H 0.8936 2.4952 -0.0214
H 2.4326 2.1993 -1.9655
H 1.5636 0.6700 -2.4292
H 3.0014 1.1883 0.2693
H 2.1127 -0.3328 -0.1936

**FC(F)(F)c1ccc(COC[C@H]2CO2)cc1, C11H11F3O2**

Rotational constants (GHz): 1.126, 0.240, 0.222

27
FC(F)(F)c1ccc(COC[C@H]2CO2)cc1
F -0.8590 -2.4901 4.2487
C -1.0422 -1.2448 3.7962
F -0.6506 -0.4075 4.7624
F -2.3667 -1.0775 3.6535
C -0.3126 -1.0008 2.5099
C 0.1343 0.2773 2.2018
C 0.7667 0.5088 0.9847
C 0.9630 -0.5307 0.0814
C 1.6515 -0.2915 -1.2372
O 0.8455 -0.6623 -2.3487
C -0.3232 0.1213 -2.4861
C -0.0323 1.5489 -2.8377
C -0.9907 2.6016 -2.5100
O 0.2020 2.4438 -1.7398
C 0.5056 -1.8096 0.4019
C -0.1327 -2.0481 1.6094
H -0.0111 1.0847 2.9044
H 1.0974 1.5056 0.7272
H 1.9584 0.7540 -1.3090
H 2.5384 -0.9180 -1.3174
H -0.8902 -0.3417 -3.2932
H -0.9265 0.0957 -1.5726
H 0.6386 1.7025 -3.6759
H -1.9038 2.3387 -1.9904
H -1.0278 3.4955 -3.1180
H 0.6485 -2.6161 -0.3046
H -0.4806 -3.0398 1.8592